## Reaction enthalpies from bond strengths (calculated, gas phase, 298.15 K, bond dissociation enthalpies in kJ/mol, ±2 kJ/mol)

O=C(O)C1C=C(B(O)O)C1 + C -> CC1C=C(B(O)O)C1 + O=CO: ΔH 34.9 kJ/mol
  broken: C-C in O=C(O)C1C=C(B(O)O)C1 335.2, C-H in C 438.0
  formed: C-C in CC1C=C(B(O)O)C1 326.7, C-H in O=CO 411.6